Calculated conformers (isolated molecules, atoms numbered as in the SMILES, hydrogens last, machine-learned potential, ±0.1 kcal/mol)

Nc1ccc(COC(=S)Cc2ccccc2)cc1:

| conformer | shape | energy above the lowest (kcal/mol) |
| --- | --- | --- |
| 1 | H19-N1-C2-C3 -156°; C4-C5-C6-O7 136°; C5-C6-O7-C8 -73°; C6-O7-C8-S9 -10°; O7-C8-C10-C11 -68° | 0.00 |
| 2 | H19-N1-C2-C3 27°; C4-C5-C6-O7 -52°; C5-C6-O7-C8 -75°; C6-O7-C8-S9 -14°; O7-C8-C10-C11 -72° | 0.01 |
| 3 | H19-N1-C2-C3 156°; C4-C5-C6-O7 64°; C5-C6-O7-C8 -172°; C6-O7-C8-S9 -5°; O7-C8-C10-C11 -72° | 0.39 |
| 4 | H19-N1-C2-C3 -27°; C4-C5-C6-O7 73°; C5-C6-O7-C8 -174°; C6-O7-C8-S9 -4°; O7-C8-C10-C11 -73° | 0.41 |
| 5 | H19-N1-C2-C3 157°; C4-C5-C6-O7 113°; C5-C6-O7-C8 173°; C6-O7-C8-S9 5°; O7-C8-C10-C11 74° | 0.41 |

CN(C)COCOC[C@H]1CO1:

| conformer | shape | energy above the lowest (kcal/mol) |
| --- | --- | --- |
| 1 | C1-N2-C4-O5 -70°; N2-C4-O5-C6 -68°; C4-O5-C6-O7 -65°; O5-C6-O7-C8 -66°; C6-O7-C8-C9 172° | 0.00 |
| 2 | C1-N2-C4-O5 68°; N2-C4-O5-C6 72°; C4-O5-C6-O7 71°; O5-C6-O7-C8 71°; C6-O7-C8-C9 83° | 0.08 |
| 3 | C1-N2-C4-O5 -63°; N2-C4-O5-C6 175°; C4-O5-C6-O7 68°; O5-C6-O7-C8 67°; C6-O7-C8-C9 88° | 1.27 |
| 4 | C1-N2-C4-O5 -68°; N2-C4-O5-C6 -174°; C4-O5-C6-O7 67°; O5-C6-O7-C8 63°; C6-O7-C8-C9 -98° | 1.86 |
| 5 | C1-N2-C4-O5 -64°; N2-C4-O5-C6 -163°; C4-O5-C6-O7 -69°; O5-C6-O7-C8 170°; C6-O7-C8-C9 -94° | 2.14 |

CP(C)c1cc(/N=N/[C@H]2CC[C@@H]3NC[C@@H](N)[C@H]23)[nH]n1:

| conformer | shape | energy above the lowest (kcal/mol) |
| --- | --- | --- |
| 1 | C1-P2-C4-C5 173°; C5-C6-N7-N8 178°; N7-N8-C9-C10 127°; C14-C15-N16-H37 46° | 0.00 |
| 2 | C1-P2-C4-C5 148°; C5-C6-N7-N8 1°; N7-N8-C9-C10 128°; C14-C15-N16-H37 68° | 0.04 |
| 3 | C1-P2-C4-C5 133°; C5-C6-N7-N8 -180°; N7-N8-C9-C10 130°; C14-C15-N16-H37 -64° | 0.67 |
| 4 | C1-P2-C4-C5 -2°; C5-C6-N7-N8 -3°; N7-N8-C9-C10 122°; C14-C15-N16-H37 173° | 0.79 |
| 5 | C1-P2-C4-C5 -80°; C5-C6-N7-N8 -180°; N7-N8-C9-C10 128°; C14-C15-N16-H37 177° | 0.95 |

OB(O)/C=C/CCc1ccccc1:

| conformer | shape | energy above the lowest (kcal/mol) |
| --- | --- | --- |
| 1 | H14-O1-B2-O3 0°; O1-B2-O3-H15 -179°; O1-B2-C4-C5 3°; C4-C5-C6-C7 -109°; C5-C6-C7-C8 66° | 0.00 |
| 2 | H14-O1-B2-O3 0°; O1-B2-O3-H15 179°; O1-B2-C4-C5 176°; C4-C5-C6-C7 113°; C5-C6-C7-C8 -67° | 0.66 |
| 3 | H14-O1-B2-O3 -175°; O1-B2-O3-H15 -177°; O1-B2-C4-C5 23°; C4-C5-C6-C7 -106°; C5-C6-C7-C8 66° | 2.37 |
| 4 | H14-O1-B2-O3 0°; O1-B2-O3-H15 0°; O1-B2-C4-C5 1°; C4-C5-C6-C7 2°; C5-C6-C7-C8 -180° | 2.88 |
| 5 | H14-O1-B2-O3 0°; O1-B2-O3-H15 0°; O1-B2-C4-C5 178°; C4-C5-C6-C7 115°; C5-C6-C7-C8 63° | 2.91 |

OB(O)/C=C\CCc1ccccc1:

| conformer | shape | energy above the lowest (kcal/mol) |
| --- | --- | --- |
| 1 | H14-O1-B2-O3 -173°; O1-B2-O3-H15 1°; O1-B2-C4-C5 42°; C4-C5-C6-C7 -111°; C5-C6-C7-C8 71° | 0.00 |
| 2 | H14-O1-B2-O3 1°; O1-B2-O3-H15 -179°; O1-B2-C4-C5 10°; C4-C5-C6-C7 -95°; C5-C6-C7-C8 -180° | 1.74 |
| 3 | H14-O1-B2-O3 -2°; O1-B2-O3-H15 178°; O1-B2-C4-C5 -23°; C4-C5-C6-C7 -106°; C5-C6-C7-C8 63° | 1.79 |

CC(=O)C/N=C/C=C/c1ccc(F)cc1:

| conformer | shape | energy above the lowest (kcal/mol) |
| --- | --- | --- |
| 1 | C1-C2-C4-N5 -31°; C2-C4-N5-C6 -125°; N5-C6-C7-C8 -179°; C7-C8-C9-C10 -1° | 0.00 |
| 2 | C1-C2-C4-N5 -29°; C2-C4-N5-C6 -129°; N5-C6-C7-C8 178°; C7-C8-C9-C10 171° | 0.05 |
| 3 | C1-C2-C4-N5 -154°; C2-C4-N5-C6 -80°; N5-C6-C7-C8 -180°; C7-C8-C9-C10 1° | 1.30 |